**Deprotonation enthalpies, calculated (gas phase, 298.15 K, machine-learned potential, ±2 kJ/mol)**

NC(Cc1ccccc1)C(=O)OCC=O:

ion formed                   atom  deprotonation enthalpy (kJ/mol)
NC(Cc1ccccc1)C(=O)O[CH-]C=O  C     1463.0
N[C-](Cc1ccccc1)C(=O)OCC=O   C     1497.3
[NH-]C(Cc1ccccc1)C(=O)OCC=O  N     1574.8

NC(Cc1ccccc1)C(=O)OCCO:

ion formed                  atom  deprotonation enthalpy (kJ/mol)
N[C-](Cc1ccccc1)C(=O)OCCO   C     1495.8
NC(Cc1ccccc1)C(=O)OCC[O-]   O     1539.2
[NH-]C(Cc1ccccc1)C(=O)OCCO  N     1579.1

NC(Cc1ccccc1)C(=O)OCF:

ion formed                 atom  deprotonation enthalpy (kJ/mol)
N[C-](Cc1ccccc1)C(=O)OCF   C     1500.1
[NH-]C(Cc1ccccc1)C(=O)OCF  N     1584.9

NC(Cc1ccccc1)C(=O)OCS:

ion formed                 atom  deprotonation enthalpy (kJ/mol)
NC(Cc1ccccc1)C(=O)OC[S-]   S     1418.2
N[C-](Cc1ccccc1)C(=O)OCS   C     1504.4
[NH-]C(Cc1ccccc1)C(=O)OCS  N     1583.2